Interaction energies of C#CCC(=C)C and CNC, C···N (calculated, gas phase, molecules kept rigid in the shapes that they have in contact, zero with the same shapes far apart, ±0.4 kJ/mol)

distance (Å): interaction energy (kJ/mol)
2.94: -9
3.14: -17
3.34: -19
3.54: -18
3.74: -16
4.04: -12
4.34: -9
4.84: -5
5.34: -3
6.34: -1
7.34: -1
9.34: 0